Bond dissociation enthalpies, computed (gas phase, 298.15 K, from a machine-learned potential, ±0.5 kcal/mol):

**CCc1c[nH]c(N(C)C)n1**

bond: radicals formed, bond dissociation enthalpy (kcal/mol)
C-N: CCc1c[nH]c([N]C)n1 + [CH3], 64.3
N-H: CCC1=C[N]C(N(C)C)=N1 + [H], 75.5
C-C: [CH3] + [CH2]c1c[nH]c(N(C)C)n1, 77.4
C-H: C[CH]c1c[nH]c(N(C)C)n1 + [H], 87.3
C-H: [CH2]N(C)c1nc(CC)c[nH]1 + [H], 90.8
C-H: [CH2]Cc1c[nH]c(N(C)C)n1 + [H], 101.8
C-N: CCc1c[nH][c]n1 + C[N]C, 101.8
C-C: [CH2]C + CN(C)c1n[c]c[nH]1, 108.7
C-H: CCc1[c][nH]c(N(C)C)n1 + [H], 117.5

**CCc1c[nH]c(N)n1**

C-C: [CH3] + [CH2]c1c[nH]c(N)n1, 77.6
N-H: CCC1=C[N]C(N)=N1 + [H], 79.0
N-H: CCc1c[nH]c([NH])n1 + [H], 83.0
C-H: C[CH]c1c[nH]c(N)n1 + [H], 87.4
C-H: [CH2]Cc1c[nH]c(N)n1 + [H], 101.9
C-C: [CH2]C + Nc1n[c]c[nH]1, 108.8
C-N: CCc1c[nH][c]n1 + [NH2], 109.6
C-H: CCc1[c][nH]c(N)n1 + [H], 119.9

**CCc1c[nH]c(O)n1**

O-H: CCc1c[nH]c([O])n1 + [H], 76.6
C-C: [CH3] + [CH2]c1c[nH]c(O)n1, 77.6
N-H: CCC1=C[N]C(O)=N1 + [H], 85.6
C-H: C[CH]c1c[nH]c(O)n1 + [H], 87.4
C-H: [CH2]Cc1c[nH]c(O)n1 + [H], 101.9
C-C: [CH2]C + Oc1n[c]c[nH]1, 109.3
C-O: CCc1c[nH][c]n1 + [OH], 119.0
C-H: CCc1[c][nH]c(O)n1 + [H], 120.7